**Computed conformers (isolated molecules, atoms numbered as in the SMILES, hydrogens last, ±0.4 kJ/mol)**

C=C(Cl)N(c1c(O)cc(SC)nc1N)C(C)(C)CC(N)=O:

conformer: shape | relative energy (kJ/mol)
1: C1-C2-N4-C5 115°; C2-N4-C5-C6 91°; C5-C6-O7-H24 -30°; C8-C9-S10-C11 -1°; N12-C13-N14-H29 13°; hydrogen bond N14-H···O21 1.96 Å | 0.0
2: C1-C2-N4-C5 129°; C2-N4-C5-C6 106°; C5-C6-O7-H24 -12°; C8-C9-S10-C11 180°; N12-C13-N14-H29 -153° | 7.5
3: C1-C2-N4-C5 126°; C2-N4-C5-C6 -66°; C5-C6-O7-H24 13°; C8-C9-S10-C11 177°; N12-C13-N14-H29 154° | 9.7
4: C1-C2-N4-C5 54°; C2-N4-C5-C6 77°; C5-C6-O7-H24 -177°; C8-C9-S10-C11 -179°; N12-C13-N14-H29 19° | 10.6
5: C1-C2-N4-C5 131°; C2-N4-C5-C6 111°; C5-C6-O7-H24 -178°; C8-C9-S10-C11 -178°; N12-C13-N14-H29 -152° | 11.0

C=C(Cl)c1cccc(C)c1:

1: C1-C2-C4-C5 32° | 0.0
2: C1-C2-C4-C5 30° | 0.0
3: C1-C2-C4-C5 -148° | 0.2

C=C(Cl)c1ccccc1C#CC1CC1:

1: C1-C2-C4-C5 -136° | 0.0
2: C1-C2-C4-C5 136° | 1.8

C=C(Cl)c1nc(S(C)(=O)=O)nc(NC(C)=O)c1OC:

1: C1-C2-C4-N5 141°; N5-C6-S7-C8 -1°; N11-C12-N13-C14 2°; C12-N13-C14-C15 2°; C12-C17-O18-C19 103° | 0.0
2: C1-C2-C4-N5 -37°; N5-C6-S7-C8 -13°; N11-C12-N13-C14 1°; C12-N13-C14-C15 1°; C12-C17-O18-C19 113° | 2.6
3: C1-C2-C4-N5 -32°; N5-C6-S7-C8 -164°; N11-C12-N13-C14 3°; C12-N13-C14-C15 1°; C12-C17-O18-C19 113° | 8.2
4: C1-C2-C4-N5 33°; N5-C6-S7-C8 178°; N11-C12-N13-C14 -7°; C12-N13-C14-C15 178°; C12-C17-O18-C19 -114° | 17.4
5: C1-C2-C4-N5 -33°; N5-C6-S7-C8 179°; N11-C12-N13-C14 4°; C12-N13-C14-C15 179°; C12-C17-O18-C19 114° | 17.6

C=C(Cl)c1nnoc1B(O)O/C(=N/O)C(=O)CC(F)F:

1: C1-C2-C4-N5 144°; O7-C8-B9-O10 -175°; C8-B9-O10-H23 -180°; C8-B9-O11-C12 178°; B9-O11-C12-N13 5°; hydrogen bond O10-H···N13 1.91 Å; hydrogen bond O14-H···O16 1.73 Å | 0.0
2: C1-C2-C4-N5 28°; O7-C8-B9-O10 38°; C8-B9-O10-H23 0°; C8-B9-O11-C12 18°; B9-O11-C12-N13 40°; hydrogen bond O14-H···O16 1.72 Å | 7.3
3: C1-C2-C4-N5 135°; O7-C8-B9-O10 -13°; C8-B9-O10-H23 -2°; C8-B9-O11-C12 160°; B9-O11-C12-N13 119° | 9.6
4: C1-C2-C4-N5 -12°; O7-C8-B9-O10 124°; C8-B9-O10-H23 -178°; C8-B9-O11-C12 -13°; B9-O11-C12-N13 -49° | 18.7
5: C1-C2-C4-N5 -10°; O7-C8-B9-O10 -59°; C8-B9-O10-H23 176°; C8-B9-O11-C12 -11°; B9-O11-C12-N13 -47° | 20.9

C=C(Cl)c1nnoc1B(O)O/C(=N\O)C(=O)CC(F)F:

1: C1-C2-C4-N5 21°; O7-C8-B9-O10 38°; C8-B9-O10-H23 -2°; C8-B9-O11-C12 34°; B9-O11-C12-N13 -150° | 0.0
2: C1-C2-C4-N5 138°; O7-C8-B9-O10 165°; C8-B9-O10-H23 -178°; C8-B9-O11-C12 -42°; B9-O11-C12-N13 145° | 3.7
3: C1-C2-C4-N5 10°; O7-C8-B9-O10 51°; C8-B9-O10-H23 -177°; C8-B9-O11-C12 23°; B9-O11-C12-N13 -143° | 4.5
4: C1-C2-C4-N5 140°; O7-C8-B9-O10 0°; C8-B9-O10-H23 5°; C8-B9-O11-C12 -163°; B9-O11-C12-N13 -129° | 4.6
5: C1-C2-C4-N5 -15°; O7-C8-B9-O10 -44°; C8-B9-O10-H23 -1°; C8-B9-O11-C12 -15°; B9-O11-C12-N13 -51° | 5.8